Calculated bond lengths and angles (isolated molecules, atoms numbered as in the SMILES, hydrogens last)

C1CC(N2CC2)C1

bond	length (Å)
C1-C2	1.546
C2-C3	1.539
C3-N4	1.446
N4-C5	1.461
C5-C6	1.482
C3-C7	1.539
C7-C1	1.546
C6-N4	1.461
C1-H8	1.089
C1-H9	1.087
C2-H10	1.088
C2-H11	1.089
C3-H12	1.100
C5-H13	1.080
C5-H14	1.083
C6-H15	1.079
C6-H16	1.083
C7-H17	1.089
C7-H18	1.088

angle	value (degrees)
C2-C1-C7	88.1
C1-C2-C3	87.9
C2-C3-N4	117.0
C2-C3-C7	88.6
N4-C3-C7	116.9
C3-N4-C5	114.0
C3-N4-C6	114.1
C5-N4-C6	60.9
N4-C5-C6	59.5
C5-C6-N4	59.5
C3-C7-C1	87.9

C1CC1N1CC1

bond	length (Å)
C1-C2	1.509
C2-C3	1.495
C3-N4	1.436
N4-C5	1.460
C5-C6	1.484
C3-C1	1.495
C6-N4	1.459
C1-H7	1.079
C1-H8	1.079
C2-H9	1.079
C2-H10	1.079
C3-H11	1.088
C5-H12	1.080
C5-H13	1.083
C6-H14	1.080
C6-H15	1.083

angle	value (degrees)
C2-C1-C3	59.7
C1-C2-C3	59.7
C2-C3-N4	116.8
C2-C3-C1	60.6
N4-C3-C1	116.8
C3-N4-C5	114.4
C3-N4-C6	114.4
C5-N4-C6	61.1
N4-C5-C6	59.4
C5-C6-N4	59.5

C1O[C@@H]1N1CC1

bond	length (Å)
C1-O2	1.439
O2-C3	1.409
C3-N4	1.427
N4-C5	1.465
C5-C6	1.479
C3-C1	1.457
C6-N4	1.465
C1-H7	1.082
C1-H8	1.081
C3-H9	1.092
C5-H10	1.083
C5-H11	1.079
C6-H12	1.079
C6-H13	1.083

angle	value (degrees)
O2-C1-C3	58.2
C1-O2-C3	61.5
O2-C3-N4	115.3
O2-C3-C1	60.3
N4-C3-C1	118.9
C3-N4-C5	113.4
C3-N4-C6	113.0
C5-N4-C6	60.6
N4-C5-C6	59.7
C5-C6-N4	59.7